Conformers, calculated (gas phase, atoms numbered as in the SMILES, hydrogens last, ±0.004 eV):

**CO[C@@H]1C(=O)NC(=O)[C@@H]1CC#N**

conformer  shape                                 relative energy (eV)
1          C1-O2-C3-C4 -80°; C7-C9-C10-C11 177°  0.000
2          C1-O2-C3-C4 -75°; C7-C9-C10-C11 -56°  0.075
3          C1-O2-C3-C4 -75°; C7-C9-C10-C11 76°   0.115
4          C1-O2-C3-C4 42°; C7-C9-C10-C11 170°   0.185

**CO[C@@H]1C(=O)NC(=O)[C@H]1CC#N**

conformer  shape                                   relative energy (eV)
1          C1-O2-C3-C4 -79°; C7-C9-C10-C11 67°     0.000
2          C1-O2-C3-C4 -84°; C7-C9-C10-C11 176°    0.047
3          C1-O2-C3-C4 50°; C7-C9-C10-C11 65°      0.106
4          C1-O2-C3-C4 -166°; C7-C9-C10-C11 -177°  0.109
5          C1-O2-C3-C4 -78°; C7-C9-C10-C11 -74°    0.120